**Conformers, computed (isolated molecules, atoms numbered as in the SMILES, hydrogens last, from a machine-learned potential, ±0.004 eV)**

**C#C[C@H]1[C@@H]2CCN[C@H]2CC[C@H]1SCc1cnncc1CO**

conformer	shape	energy above the lowest (eV)
1	C10-C11-S12-C13 -139°; C11-S12-C13-C14 -178°; S12-C13-C14-C15 -92°; C18-C19-C20-O21 -105°; C19-C20-O21-H42 58°; C2 on C3 equatorial; C5 on C4 equatorial; N7 on C8 equatorial; S12 on C11 axial	0.000
2	C10-C11-S12-C13 -146°; C11-S12-C13-C14 57°; S12-C13-C14-C15 -104°; C18-C19-C20-O21 -114°; C19-C20-O21-H42 62°; C2 on C3 equatorial; C5 on C4 equatorial; N7 on C8 equatorial; S12 on C11 axial	0.006
3	C10-C11-S12-C13 -106°; C11-S12-C13-C14 -69°; S12-C13-C14-C15 -62°; C18-C19-C20-O21 -115°; C19-C20-O21-H42 58°; C2 on C3 equatorial; C5 on C4 equatorial; N7 on C8 equatorial; S12 on C11 axial	0.066
4	C10-C11-S12-C13 -101°; C11-S12-C13-C14 -66°; S12-C13-C14-C15 -56°; C18-C19-C20-O21 115°; C19-C20-O21-H42 -177°; C2 on C3 equatorial; C5 on C4 equatorial; N7 on C8 equatorial; S12 on C11 axial	0.070
5	C10-C11-S12-C13 -103°; C11-S12-C13-C14 61°; S12-C13-C14-C15 -106°; C18-C19-C20-O21 -6°; C19-C20-O21-H42 174°; C2 on C3 equatorial; C5 on C4 equatorial; N7 on C8 equatorial; S12 on C11 axial	0.080

**C=C[C@H](N/C=C\C1CCC1)[S@](C)=O**

conformer	shape	energy above the lowest (eV)
1	C1-C2-C3-N4 -125°; C2-C3-N4-C5 -45°; C3-N4-C5-C6 -128°; C5-C6-C7-C8 -116°; C2-C3-S11-C12 -78°	0.000
2	C1-C2-C3-N4 -10°; C2-C3-N4-C5 172°; C3-N4-C5-C6 161°; C5-C6-C7-C8 -72°; C2-C3-S11-C12 65°	0.015
3	C1-C2-C3-N4 3°; C2-C3-N4-C5 73°; C3-N4-C5-C6 -158°; C5-C6-C7-C8 -163°; C2-C3-S11-C12 -167°	0.028
4	C1-C2-C3-N4 -124°; C2-C3-N4-C5 61°; C3-N4-C5-C6 -148°; C5-C6-C7-C8 156°; C2-C3-S11-C12 -171°; hydrogen bond N4-H···O13 2.26 Å	0.031
5	C1-C2-C3-N4 -133°; C2-C3-N4-C5 136°; C3-N4-C5-C6 -43°; C5-C6-C7-C8 -149°; C2-C3-S11-C12 -163°; hydrogen bond N4-H···O13 2.13 Å	0.032

**COC[C@H](N=O)C(F)(F)F**

conformer	shape	energy above the lowest (eV)
1	C1-O2-C3-C4 177°; O2-C3-C4-N5 -70°; C3-C4-N5-O6 117°; C3-C4-C7-F8 173°	0.000
2	C1-O2-C3-C4 172°; O2-C3-C4-N5 -76°; C3-C4-N5-O6 -5°; C3-C4-C7-F8 -60°	0.032
3	C1-O2-C3-C4 -78°; O2-C3-C4-N5 -66°; C3-C4-N5-O6 102°; C3-C4-C7-F8 -68°	0.036
4	C1-O2-C3-C4 105°; O2-C3-C4-N5 -69°; C3-C4-N5-O6 110°; C3-C4-C7-F8 55°	0.067